Computed proton affinities (gas phase, 298.15 K, ±0.5 kcal/mol)

O=CC1CC(=O)NC1=O

| ion formed | atom | proton affinity (kcal/mol) |
| --- | --- | --- |
| O=CC1CC(=O)NC1=[OH+] | O | 195.2 |
| O=CC1CC(=[OH+])NC1=O | O | 192.7 |

C#CC1NC(=O)NC1=O

| ion formed | atom | proton affinity (kcal/mol) |
| --- | --- | --- |
| C#CC1NC(=[OH+])NC1=O | O | 196.3 |
| C#CC1NC(=O)NC1=[OH+] | O | 193.0 |

C=CC1NC(=O)NC1=O

| ion formed | atom | proton affinity (kcal/mol) |
| --- | --- | --- |
| C=CC1NC(=[OH+])NC1=O | O | 199.4 |
| C=CC1NC(=O)NC1=[OH+] | O | 197.0 |

COC1NC(=O)NC1=O

| ion formed | atom | proton affinity (kcal/mol) |
| --- | --- | --- |
| COC1NC(=[OH+])NC1=O | O | 196.9 |
| COC1NC(=O)NC1=[OH+] | O | 194.9 |
| C[OH+]C1NC(=O)NC1=O | O | 183.9 |

CSC1NC(=O)NC1=O

| ion formed | atom | proton affinity (kcal/mol) |
| --- | --- | --- |
| CSC1NC(=[OH+])NC1=O | O | 197.3 |
| CSC1NC(=O)NC1=[OH+] | O | 196.9 |
| C[SH+]C1NC(=O)NC1=O | S | 190.5 |

NCC1NC(=O)NC1=O

| ion formed | atom | proton affinity (kcal/mol) |
| --- | --- | --- |
| [NH3+]CC1NC(=O)NC1=O | N | 216.0 |
| NCC1NC(=[OH+])NC1=O | O | 203.7 |

O=C1NC(=O)C(CF)N1

| ion formed | atom | proton affinity (kcal/mol) |
| --- | --- | --- |
| O=C1NC(=[OH+])NC1CF | O | 196.9 |
| O=C1NC(=[OH+])C(CF)N1 | O | 193.4 |

O=C1NC(=O)C(Cl)N1

| ion formed | atom | proton affinity (kcal/mol) |
| --- | --- | --- |
| O=C1NC(=[OH+])NC1Cl | O | 190.6 |
| O=C1NC(=[OH+])C(Cl)N1 | O | 188.3 |

O=C1NC(=O)C(F)N1

| ion formed | atom | proton affinity (kcal/mol) |
| --- | --- | --- |
| O=C1NC(=[OH+])NC1F | O | 188.4 |
| O=C1NC(=[OH+])C(F)N1 | O | 186.1 |

O=CC1NC(=O)NC1=O

| ion formed | atom | proton affinity (kcal/mol) |
| --- | --- | --- |
| O=CC1NC(=[OH+])NC1=O | O | 194.3 |
| O=CC1NC(=O)NC1=[OH+] | O | 191.8 |
| O=C1NC(=O)C(C=[OH+])N1 | O | 179.1 |

C#CCC1CC(=O)N1

| ion formed | atom | proton affinity (kcal/mol) |
| --- | --- | --- |
| C#CCC1CC(=[OH+])N1 | O | 207.9 |

C=C(C)C1NC(=O)C1N

| ion formed | atom | proton affinity (kcal/mol) |
| --- | --- | --- |
| C=C(C)C1NC(=O)C1[NH3+] | N | 214.2 |
| C=C(C)C1NC(=[OH+])C1N | O | 210.6 |